Conformers, computed (isolated molecules, atoms numbered as in the SMILES, hydrogens last, from a machine-learned potential, ±0.1 kcal/mol)

O[C@@H]1CCCC[C@H]2CC[C@H]21

conformer: shape; relative energy (kcal/mol)
1: H11-O1-C2-C3 174°; 0.00
2: H11-O1-C2-C3 -175°; 2.36
3: H11-O1-C2-C3 173°; 2.47
4: H11-O1-C2-C3 72°; 3.06

O[C@@H]1CCCC[C@@H]2CCC[C@@H]2[C@@H]1C(F)(F)F

conformer: shape | relative energy (kcal/mol)
1: H17-O1-C2-C3 -174°; C11-C12-C13-F14 -177° | 0.00
2: H17-O1-C2-C3 -62°; C11-C12-C13-F14 -174° | 1.24
3: H17-O1-C2-C3 -59°; C11-C12-C13-F14 -175° | 1.43
4: H17-O1-C2-C3 61°; C11-C12-C13-F14 69° | 4.95
5: H17-O1-C2-C3 58°; C11-C12-C13-F14 64° | 6.07

O[C@@H]1CCCC[C@@H]2CCC[C@@H]2[C@H]1C(F)(F)F

1: H17-O1-C2-C3 -171°; C11-C12-C13-F14 180° | 0.00
2: H17-O1-C2-C3 56°; C11-C12-C13-F14 169° | 0.08
3: H17-O1-C2-C3 -175°; C11-C12-C13-F14 53° | 1.19
4: H17-O1-C2-C3 -174°; C11-C12-C13-F14 -55° | 1.70

O[C@@H]1CCCC[C@@H]2CCC[C@H]2[C@@H]1C(F)(F)F

1: H17-O1-C2-C3 -175°; C11-C12-C13-F14 176° | 0.00
2: H17-O1-C2-C3 68°; C11-C12-C13-F14 -60° | 0.54
3: H17-O1-C2-C3 -168°; C11-C12-C13-F14 179° | 1.48
4: H17-O1-C2-C3 62°; C11-C12-C13-F14 -59° | 2.04
5: H17-O1-C2-C3 -165°; C11-C12-C13-F14 -61° | 2.30

O[C@@H]1CCCC[C@@H]2CCC[C@H]2[C@H]1C(F)(F)F

1: H17-O1-C2-C3 -178°; C11-C12-C13-F14 -50° | 0.00
2: H17-O1-C2-C3 -175°; C11-C12-C13-F14 -163° | 0.80
3: H17-O1-C2-C3 49°; C11-C12-C13-F14 79° | 1.66
4: H17-O1-C2-C3 -177°; C11-C12-C13-F14 -68° | 2.24
5: H17-O1-C2-C3 59°; C11-C12-C13-F14 72° | 3.02

O[C@@H]1CCCCC[C@@H](C(F)F)[C@@H]1F

1: H14-O1-C2-C3 -180°; C7-C8-C9-F10 56° | 0.00
2: H14-O1-C2-C3 72°; C7-C8-C9-F10 -62° | 1.15
3: H14-O1-C2-C3 -167°; C7-C8-C9-F10 -61° | 1.21
4: H14-O1-C2-C3 171°; C7-C8-C9-F10 -53° | 2.42
5: H14-O1-C2-C3 -81°; C7-C8-C9-F10 -61° | 3.06